Calculated proton affinities (isolated molecules, 298.15 K, from a machine-learned potential, ±0.5 kcal/mol)

C=C=CCCCO

ion formed	atom	proton affinity (kcal/mol)
C=C=CCCC[OH2+]	O	196.1

CC(=O)OC1CCC1=O

ion formed	atom	proton affinity (kcal/mol)
CC(=[OH+])OC1CCC1=O	O	203.3
CC(=O)[OH+]C1CCC1=O	O	178.9

CC(C)C(C=O)CCl

ion formed	atom	proton affinity (kcal/mol)
CC(C)C(C=[OH+])CCl	O	191.8

COCP

ion formed	atom	proton affinity (kcal/mol)
COC[PH3+]	P	202.3
C[OH+]CP	O	190.9

COC1C(N)CCC1S

ion formed	atom	proton affinity (kcal/mol)
COC1C([NH3+])CCC1S	N	230.7

C=CC1CCC1COC

ion formed	atom	proton affinity (kcal/mol)
C=CC1CCC1C[OH+]C	O	202.6